# Conformers (computed, gas phase, atoms numbered as in the SMILES, hydrogens last, ±0.4 kJ/mol)

## COCC(=O)/C=C/CBr

conformer: shape | energy above the lowest (kJ/mol)
1: C1-O2-C3-C4 72°; O2-C3-C4-O5 -153°; C3-C4-C6-C7 -175°; C6-C7-C8-Br9 -114° | 0.0
2: C1-O2-C3-C4 179°; O2-C3-C4-O5 170°; C3-C4-C6-C7 -177°; C6-C7-C8-Br9 -115° | 0.1
3: C1-O2-C3-C4 72°; O2-C3-C4-O5 -150°; C3-C4-C6-C7 180°; C6-C7-C8-Br9 115° | 0.9
4: C1-O2-C3-C4 67°; O2-C3-C4-O5 -140°; C3-C4-C6-C7 6°; C6-C7-C8-Br9 116° | 1.0
5: C1-O2-C3-C4 -67°; O2-C3-C4-O5 132°; C3-C4-C6-C7 -4°; C6-C7-C8-Br9 116° | 1.5

## C#C[C@H]1C[C@@H](/N=C/c2cnc3cnoc3n2)CCS1

1: C4-C5-N6-C7 -117°; N6-C7-C8-C9 -1°; C2 on C3 equatorial; N6 on C5 equatorial | 0.0
2: C4-C5-N6-C7 63°; N6-C7-C8-C9 1°; C2 on C3 equatorial; N6 on C5 equatorial | 11.0
3: C4-C5-N6-C7 -117°; N6-C7-C8-C9 179°; C2 on C3 equatorial; N6 on C5 equatorial | 18.7
4: C4-C5-N6-C7 -110°; N6-C7-C8-C9 1° | 18.9